**Reaction enthalpies from bond strengths, calculated (gas phase, 298.15 K, bond dissociation enthalpies in kcal/mol, machine-learned potential, ±0.5 kcal/mol)**

CCS(=O)(=O)NCOC + C (methane) → CC (ethane) + COCNS(C)(=O)=O: ΔH 4.0 kcal/mol
  broken: C-C in CCS(=O)(=O)NCOC 93.3, C-H in C (methane) 104.7
  formed: C-C in CC (ethane) 90.0, C-H in COCNS(C)(=O)=O 104.0

O=C(CO)CC1CC1 + C (methane) → CC(=O)CO + CC1CC1 (methylcyclopropane): ΔH 2.3 kcal/mol
  broken: C-C in O=C(CO)CC1CC1 83.6, C-H in C (methane) 104.7
  formed: C-C in CC(=O)CO 87.5, C-H in CC1CC1 (methylcyclopropane) 98.5

NC(CS)CCc1ccccc1 + [H][H] (hydrogen) → c1ccccc1 (benzene) + CCC(N)CS: ΔH -6.5 kcal/mol
  broken: C-C in NC(CS)CCc1ccccc1 102.7, H-H in [H][H] (hydrogen) 104.1
  formed: C-H in c1ccccc1 (benzene) 112.6, C-H in CCC(N)CS 100.7

O=P(O)(O)OCCCl + C (methane) → CCCOP(=O)(O)O + Cl (hydrogen chloride): ΔH -4.3 kcal/mol
  broken: C-Cl in O=P(O)(O)OCCCl 85.1, C-H in C (methane) 104.7
  formed: C-C in CCCOP(=O)(O)O 91.1, Cl-H in Cl (hydrogen chloride) 103.0

O=C(O)c1ccc(O)nc1 + N (ammonia) → NC(=O)c1ccc(O)nc1 + O (water): ΔH 0.3 kcal/mol
  broken: C-O in O=C(O)c1ccc(O)nc1 109.6, N-H in N (ammonia) 107.2
  formed: C-N in NC(=O)c1ccc(O)nc1 97.9, O-H in O (water) 118.6